Computed heats of reaction (gas phase, 298.15 K, ±3 kJ/mol)

{"reaction": "O=Cc1csc(S)n1 + methylamine, CN = CN=Cc1csc(S)n1 + water, O", "delta_h_kj_per_mol": -23.9, "gibbs_energy_of_reaction_kj_per_mol": -19.5}
{"reaction": "O=Cc1csc(S)n1 + hydrogen cyanide, C#N = N#CC(O)c1csc(S)n1", "delta_h_kj_per_mol": -43.5, "gibbs_energy_of_reaction_kj_per_mol": 2.2}
{"reaction": "O=Cc1csc(S)n1 + nitric acid, O[N+](=O)[O-] = O=Cc1nc(S)sc1[N+](=O)[O-] + water, O", "delta_h_kj_per_mol": -75.0, "gibbs_energy_of_reaction_kj_per_mol": -70.5}
{"reaction": "O=Cc1csc(S)n1 + hydroxylamine, NO = ON=Cc1csc(S)n1 + water, O", "delta_h_kj_per_mol": -56.7, "gibbs_energy_of_reaction_kj_per_mol": -49.6}
{"reaction": "O=Cc1csc([N+](=O)[O-])n1 + hydrogen cyanide, C#N = N#CC(O)c1csc([N+](=O)[O-])n1", "delta_h_kj_per_mol": -43.2, "gibbs_energy_of_reaction_kj_per_mol": 3.0}
{"reaction": "O=Cc1csc([N+](=O)[O-])n1 + methanol, CO = COC(O)c1csc([N+](=O)[O-])n1", "delta_h_kj_per_mol": -43.7, "gibbs_energy_of_reaction_kj_per_mol": 9.4}
{"reaction": "O=Cc1csc([N+](=O)[O-])n1 + water, O = O=[N+]([O-])c1nc(C(O)O)cs1", "delta_h_kj_per_mol": -22.6, "gibbs_energy_of_reaction_kj_per_mol": 24.6}
{"reaction": "O=Cc1csc([N+](=O)[O-])n1 + methylamine, CN = CN=Cc1csc([N+](=O)[O-])n1 + water, O", "delta_h_kj_per_mol": -30.7, "gibbs_energy_of_reaction_kj_per_mol": -25.6}
{"reaction": "O=Cc1cscn1 + nitric acid, O[N+](=O)[O-] = O=Cc1csc([N+](=O)[O-])n1 + water, O", "delta_h_kj_per_mol": -92.7, "gibbs_energy_of_reaction_kj_per_mol": -87.8}
{"reaction": "O=Cc1cscn1 + methane, C = formaldehyde, C=O + Cc1cscn1", "delta_h_kj_per_mol": 42.3, "gibbs_energy_of_reaction_kj_per_mol": 36.0}
{"reaction": "O=Cc1cscn1 + water, O = OC(O)c1cscn1", "delta_h_kj_per_mol": -19.5, "gibbs_energy_of_reaction_kj_per_mol": 27.2}
{"reaction": "O=Cc1cscn1 + methylamine, CN = CN=Cc1cscn1 + water, O", "delta_h_kj_per_mol": -25.3, "gibbs_energy_of_reaction_kj_per_mol": -20.3}
{"reaction": "O=Cc1nc(-c2ccccc2)cs1 + hydrogen cyanide, C#N = N#CC(O)c1nc(-c2ccccc2)cs1", "delta_h_kj_per_mol": -39.6, "gibbs_energy_of_reaction_kj_per_mol": 7.1}
{"reaction": "O=Cc1nc(-c2ccccc2)cs1 + nitric acid, O[N+](=O)[O-] = O=Cc1nc(-c2ccc([N+](=O)[O-])cc2)cs1 + water, O", "delta_h_kj_per_mol": -126.0, "gibbs_energy_of_reaction_kj_per_mol": -119.9}
{"reaction": "O=Cc1nc(-c2ccccc2)cs1 + hydroxylamine, NO = ON=Cc1nc(-c2ccccc2)cs1 + water, O", "delta_h_kj_per_mol": -58.2, "gibbs_energy_of_reaction_kj_per_mol": -50.6}
{"reaction": "O=Cc1nc(-c2ccccc2)cs1 + chlorine, ClCl = O=Cc1nc(-c2ccc(Cl)cc2)cs1 + hydrogen chloride, Cl", "delta_h_kj_per_mol": -122.4, "gibbs_energy_of_reaction_kj_per_mol": -120.1}
{"reaction": "O=Cc1nc(Br)cs1 + methanol, CO = COC(O)c1nc(Br)cs1", "delta_h_kj_per_mol": -43.0, "gibbs_energy_of_reaction_kj_per_mol": 10.1}
{"reaction": "O=Cc1nc(Br)cs1 + chlorine, ClCl = O=Cc1nc(Br)c(Cl)s1 + hydrogen chloride, Cl", "delta_h_kj_per_mol": -99.6, "gibbs_energy_of_reaction_kj_per_mol": -97.8}
{"reaction": "O=Cc1nc(Br)cs1 + hydrogen cyanide, C#N = N#CC(O)c1nc(Br)cs1", "delta_h_kj_per_mol": -38.1, "gibbs_energy_of_reaction_kj_per_mol": 8.1}
{"reaction": "O=Cc1nc(Br)cs1 + methane, C = formaldehyde, C=O + Cc1nc(Br)cs1", "delta_h_kj_per_mol": 37.4, "gibbs_energy_of_reaction_kj_per_mol": 29.1}
{"reaction": "O=Cc1nc(C(F)(F)F)cs1 + water, O = OC(O)c1nc(C(F)(F)F)cs1", "delta_h_kj_per_mol": -22.7, "gibbs_energy_of_reaction_kj_per_mol": 24.3}
{"reaction": "O=Cc1nc(C(F)(F)F)cs1 + methylamine, CN = CN=Cc1nc(C(F)(F)F)cs1 + water, O", "delta_h_kj_per_mol": -34.2, "gibbs_energy_of_reaction_kj_per_mol": -28.7}
{"reaction": "O=Cc1nc(C(F)(F)F)cs1 + chlorine, ClCl = O=Cc1nc(C(F)(F)F)c(Cl)s1 + hydrogen chloride, Cl", "delta_h_kj_per_mol": -89.6, "gibbs_energy_of_reaction_kj_per_mol": -87.2}
{"reaction": "O=Cc1nc(C(F)(F)F)cs1 + hydrogen peroxide, OO = O=C(O)c1nc(C(F)(F)F)cs1 + water, O", "delta_h_kj_per_mol": -358.9, "gibbs_energy_of_reaction_kj_per_mol": -352.2}
{"reaction": "O=Cc1nc(C2CC2)cs1 + hydrogen, [H][H] = CC(C)c1csc(C=O)n1", "delta_h_kj_per_mol": -152.6, "gibbs_energy_of_reaction_kj_per_mol": -119.7}
{"reaction": "O=Cc1nc(C2CC2)cs1 + hydrogen peroxide, OO = O=C(O)c1nc(C2CC2)cs1 + water, O", "delta_h_kj_per_mol": -353.8, "gibbs_energy_of_reaction_kj_per_mol": -347.3}
{"reaction": "O=Cc1nc(C2CC2)cs1 + chlorine, ClCl = O=Cc1nc(C2(Cl)CC2)cs1 + hydrogen chloride, Cl", "delta_h_kj_per_mol": -118.6, "gibbs_energy_of_reaction_kj_per_mol": -114.7}
{"reaction": "O=Cc1nc(C2CC2)cs1 + water, O = OC(O)c1nc(C2CC2)cs1", "delta_h_kj_per_mol": -18.7, "gibbs_energy_of_reaction_kj_per_mol": 28.4}
{"reaction": "O=Cc1nc(Cc2ccccc2)cs1 + hydroxylamine, NO = ON=Cc1nc(Cc2ccccc2)cs1 + water, O", "delta_h_kj_per_mol": -60.8, "gibbs_energy_of_reaction_kj_per_mol": -54.9}
{"reaction": "O=Cc1nc(Cc2ccccc2)cs1 + nitric acid, O[N+](=O)[O-] = O=Cc1nc(Cc2cccc([N+](=O)[O-])c2)cs1 + water, O", "delta_h_kj_per_mol": -128.9, "gibbs_energy_of_reaction_kj_per_mol": -121.8}
{"reaction": "O=Cc1nc(Cc2ccccc2)cs1 + hydrogen peroxide, OO = O=C(O)c1nc(Cc2ccccc2)cs1 + water, O", "delta_h_kj_per_mol": -360.1, "gibbs_energy_of_reaction_kj_per_mol": -353.0}
{"reaction": "O=Cc1nc(Cc2ccccc2)cs1 + methanol, CO = COC(O)c1nc(Cc2ccccc2)cs1", "delta_h_kj_per_mol": -41.4, "gibbs_energy_of_reaction_kj_per_mol": 12.6}